## Computed conformers of CC[P@@](C)c1ccc(S(N)(=O)=O)c(/N=N\c2nnn[nH]2)c1 (isolated molecules, atoms numbered as in the SMILES, hydrogens last, ±0.4 kJ/mol)

conformer: shape | energy above the lowest (kJ/mol)
1: C1-C2-P3-C4 -170°; C2-P3-C5-C6 135°; C7-C8-S9-N10 -127°; C8-S9-N10-H32 73°; C8-C13-N14-N15 117°; hydrogen bond N20-H···O11 1.99 Å | 0.0
2: C1-C2-P3-C4 -47°; C2-P3-C5-C6 -116°; C7-C8-S9-N10 -122°; C8-S9-N10-H32 -94°; C8-C13-N14-N15 117°; hydrogen bond N20-H···O12 2.00 Å | 2.4
3: C1-C2-P3-C4 73°; C2-P3-C5-C6 81°; C7-C8-S9-N10 -122°; C8-S9-N10-H32 128°; C8-C13-N14-N15 118°; hydrogen bond N20-H···O11 2.00 Å | 9.3